Calculated bond dissociation enthalpy by substituent (gas phase, 298.15 K, ±0.4 kcal/mol)

{"substituent": "hydroxy", "molecule": "OCOCS", "product": "[O]CO + [CH2]S", "bond_dissociation_enthalpy_kcal_per_mol": 79.3}
{"substituent": "acetyl", "molecule": "CC(=O)COCS", "product": "CC(=O)C[O] + [CH2]S", "bond_dissociation_enthalpy_kcal_per_mol": 79.4}
{"substituent": "methoxy", "molecule": "COCOCS", "product": "COC[O] + [CH2]S", "bond_dissociation_enthalpy_kcal_per_mol": 79.7}
{"substituent": "methylthio", "molecule": "CSCOCS", "product": "CSC[O] + [CH2]S", "bond_dissociation_enthalpy_kcal_per_mol": 79.8}
{"substituent": "tert-butyl", "molecule": "CC(C)(C)COCS", "product": "CC(C)(C)C[O] + [CH2]S", "bond_dissociation_enthalpy_kcal_per_mol": 79.8}
{"substituent": "cyclopropyl", "molecule": "SCOCC1CC1", "product": "[CH2]S + [O]CC1CC1", "bond_dissociation_enthalpy_kcal_per_mol": 80.0}
{"substituent": "ethyl", "molecule": "CCCOCS", "product": "CCC[O] + [CH2]S", "bond_dissociation_enthalpy_kcal_per_mol": 80.2}
{"substituent": "isopropyl", "molecule": "CC(C)COCS", "product": "CC(C)C[O] + [CH2]S", "bond_dissociation_enthalpy_kcal_per_mol": 80.2}
{"substituent": "H", "molecule": "COCS", "product": "C[O] + [CH2]S", "bond_dissociation_enthalpy_kcal_per_mol": 80.3}
{"substituent": "chloro", "molecule": "SCOCCl", "product": "[CH2]S + [O]CCl", "bond_dissociation_enthalpy_kcal_per_mol": 80.3}
{"substituent": "formyl", "molecule": "O=CCOCS", "product": "[O]CC=O + [CH2]S", "bond_dissociation_enthalpy_kcal_per_mol": 80.4}
{"substituent": "bromo", "molecule": "SCOCBr", "product": "[CH2]S + [O]CBr", "bond_dissociation_enthalpy_kcal_per_mol": 80.6}
{"substituent": "phenoxy", "molecule": "SCOCOc1ccccc1", "product": "[CH2]S + [O]COc1ccccc1", "bond_dissociation_enthalpy_kcal_per_mol": 80.6}
{"substituent": "difluoromethyl", "molecule": "FC(F)COCS", "product": "[O]CC(F)F + [CH2]S", "bond_dissociation_enthalpy_kcal_per_mol": 80.9}
{"substituent": "phenyl", "molecule": "SCOCc1ccccc1", "product": "[CH2]S + [O]Cc1ccccc1", "bond_dissociation_enthalpy_kcal_per_mol": 80.9}
{"substituent": "trifluoromethyl", "molecule": "FC(F)(F)COCS", "product": "[O]CC(F)(F)F + [CH2]S", "bond_dissociation_enthalpy_kcal_per_mol": 81.0}
{"substituent": "ethynyl", "molecule": "C#CCOCS", "product": "C#CC[O] + [CH2]S", "bond_dissociation_enthalpy_kcal_per_mol": 81.8}
{"substituent": "methoxycarbonyl", "molecule": "COC(=O)COCS", "product": "COC(=O)C[O] + [CH2]S", "bond_dissociation_enthalpy_kcal_per_mol": 82.4}
{"substituent": "cyano", "molecule": "N#CCOCS", "product": "N#CC[O] + [CH2]S", "bond_dissociation_enthalpy_kcal_per_mol": 82.9}
{"substituent": "methylsulfonyl", "molecule": "CS(=O)(=O)COCS", "product": "CS(=O)(=O)C[O] + [CH2]S", "bond_dissociation_enthalpy_kcal_per_mol": 83.1}

{"substituent": "phenyl", "molecule": "COCC(=O)OCc1ccccc1", "product": "COCC(=O)O[CH]c1ccccc1 + [H]", "bond_dissociation_enthalpy_kcal_per_mol": 87.1}
{"substituent": "ethynyl", "molecule": "C#CCOC(=O)COC", "product": "C#C[CH]OC(=O)COC + [H]", "bond_dissociation_enthalpy_kcal_per_mol": 87.5}
{"substituent": "formyl", "molecule": "COCC(=O)OCC=O", "product": "COCC(=O)O[CH]C=O + [H]", "bond_dissociation_enthalpy_kcal_per_mol": 89.4}
{"substituent": "cyano", "molecule": "COCC(=O)OCC#N", "product": "COCC(=O)O[CH]C#N + [H]", "bond_dissociation_enthalpy_kcal_per_mol": 90.7}
{"substituent": "acetyl", "molecule": "COCC(=O)OCC(C)=O", "product": "COCC(=O)O[CH]C(C)=O + [H]", "bond_dissociation_enthalpy_kcal_per_mol": 91.1}
{"substituent": "carbamoyl", "molecule": "COCC(=O)OCC(N)=O", "product": "COCC(=O)O[CH]C(N)=O + [H]", "bond_dissociation_enthalpy_kcal_per_mol": 93.1}
{"substituent": "carboxy", "molecule": "COCC(=O)OCC(=O)O", "product": "COCC(=O)O[CH]C(=O)O + [H]", "bond_dissociation_enthalpy_kcal_per_mol": 93.4}
{"substituent": "dimethylamino", "molecule": "COCC(=O)OCN(C)C", "product": "COCC(=O)O[CH]N(C)C + [H]", "bond_dissociation_enthalpy_kcal_per_mol": 96.2}
{"substituent": "chloromethyl", "molecule": "COCC(=O)OCCCl", "product": "COCC(=O)O[CH]CCl + [H]", "bond_dissociation_enthalpy_kcal_per_mol": 96.6}
{"substituent": "mercapto", "molecule": "COCC(=O)OCS", "product": "COCC(=O)O[CH]S + [H]", "bond_dissociation_enthalpy_kcal_per_mol": 97.0}
{"substituent": "methoxy", "molecule": "COCOC(=O)COC", "product": "CO[CH]OC(=O)COC + [H]", "bond_dissociation_enthalpy_kcal_per_mol": 97.9}
{"substituent": "methyl", "molecule": "CCOC(=O)COC", "product": "C[CH]OC(=O)COC + [H]", "bond_dissociation_enthalpy_kcal_per_mol": 97.9}
{"substituent": "chloro", "molecule": "COCC(=O)OCCl", "product": "COCC(=O)O[CH]Cl + [H]", "bond_dissociation_enthalpy_kcal_per_mol": 98.0}
{"substituent": "ethyl", "molecule": "CCCOC(=O)COC", "product": "CC[CH]OC(=O)COC + [H]", "bond_dissociation_enthalpy_kcal_per_mol": 98.3}
{"substituent": "aminomethyl", "molecule": "COCC(=O)OCCN", "product": "COCC(=O)O[CH]CN + [H]", "bond_dissociation_enthalpy_kcal_per_mol": 98.4}
{"substituent": "bromo", "molecule": "COCC(=O)OCBr", "product": "COCC(=O)O[CH]Br + [H]", "bond_dissociation_enthalpy_kcal_per_mol": 98.9}
{"substituent": "nitro", "molecule": "COCC(=O)OC[N+](=O)[O-]", "product": "COCC(=O)O[CH][N+](=O)[O-] + [H]", "bond_dissociation_enthalpy_kcal_per_mol": 99.6}
{"substituent": "acetamido", "molecule": "COCC(=O)OCNC(C)=O", "product": "COCC(=O)O[CH]NC(C)=O + [H]", "bond_dissociation_enthalpy_kcal_per_mol": 100.0}
{"substituent": "trifluoromethyl", "molecule": "COCC(=O)OCC(F)(F)F", "product": "COCC(=O)O[CH]C(F)(F)F + [H]", "bond_dissociation_enthalpy_kcal_per_mol": 100.0}
{"substituent": "fluoro", "molecule": "COCC(=O)OCF", "product": "COCC(=O)O[CH]F + [H]", "bond_dissociation_enthalpy_kcal_per_mol": 101.9}